Computed reaction enthalpies from bond strengths (gas phase, 298.15 K, bond dissociation enthalpies in kJ/mol, from a machine-learned potential, ±2 kJ/mol):

NCN=CC[N+](=O)[O-] + hydrogen sulfide (S) -> O=[N+]([O-])CS + C=NCN
Broken: C-C in NCN=CC[N+](=O)[O-] 367.9, S-H in hydrogen sulfide (S) 380.5
Formed: C-S in O=[N+]([O-])CS 301.7, C-H in C=NCN 405.2
ΔH = 748.4 - 706.9 = 41.5 kJ/mol

O=C(O)CC=NCF + chloromethane (CCl) -> methane (C) + O=C(O)C(Cl)C=NCF
Broken: H-C in O=C(O)CC=NCF 362.2, C-Cl in chloromethane (CCl) 349.7
Formed: H-C in methane (C) 438.0, C-Cl in O=C(O)C(Cl)C=NCF 267.3
ΔH = 711.9 - 705.3 = 6.6 kJ/mol

O=C(O)CN=CCBr + hydrogen bromide (Br) -> O=C(O)CN=CBr + bromomethane (CBr)
Broken: C-C in O=C(O)CN=CCBr 377.3, Br-H in hydrogen bromide (Br) 364.7
Formed: C-Br in O=C(O)CN=CBr 305.5, C-H in bromomethane (CBr) 420.9
ΔH = 742.0 - 726.4 = 15.6 kJ/mol